**Proton affinities (computed, isolated molecules, 298.15 K, ±1.9 kJ/mol)**

CC(=O)C=CC(C)C:

ion formed: atom | proton affinity (kJ/mol)
CC(=[OH+])C=CC(C)C: O | 864.0

O=C1OCC1B(O)O:

OB(O)C1COC1=[OH+]: O | 813.6
O=C1OCC1B(O)[OH2+]: O | 707.6

COCC(O)CN:

COCC(O)C[NH3+]: N | 962.7

CC(C=O)OC(F)(F)F:

CC(C=[OH+])OC(F)(F)F: O | 760.8

C=CC=C(SC)C(=O)S:

C=CC=C(SC)C(=[OH+])S: O | 867.3
C=CC=C([SH+]C)C(=O)S: S | 841.6
C=CC=C(SC)C(=O)[SH2+]: S | 794.8

OB(O)c1nnn[nH]1:

OB(O)c1[nH]nn[nH+]1: N | 874.7
OB(O)c1n[nH+]n[nH]1: N | 857.5
OB(O)c1nn[nH+][nH]1: N | 795.2

CN(C)C1CCN(S)C1:

C[NH+](C)C1CCN(S)C1: N | 963.3
CN(C)C1CC[NH+](S)C1: N | 925.6
CN(C)C1CCN([SH2+])C1: S | 811.9

CP(C)(=O)C1CCCC1:

CP(C)(=[OH+])C1CCCC1: O | 937.7

CC1OCCCO1:

CC1OCCC[OH+]1: O | 827.3

N#CCCN=C=O:

[NH+]#CCCN=C=O: N | 781.9
N#CCC[NH+]=C=O: N | 755.0
N#CCCN=C=[OH+]: O | 714.1